Computed isomers (gas phase, 298.15 K):

**C5H12O3Si (±0.8 kJ/mol)**

isomer	relative enthalpy (kJ/mol)
CO[C@](O)(C[SiH3])[C@@H]1CO1	5.0
CO[C@](O)(C[SiH3])[C@H]1CO1	0.0

**C6H4F6O2 (±3 kJ/mol)**

isomer	relative enthalpy (kJ/mol)
C=C(/C=C/OC(F)(F)F)OC(F)(F)F	144.6
O=C1OC[C@H](C(F)(F)F)[C@H]1C(F)(F)F	0.0